Heats of reaction, calculated (isolated molecules, 298.15 K, ±0.03 eV):

reaction: heat of reaction (eV)
CC(=O)Nc1cnsc1[N+](=O)[O-] + water, O -> CC(=O)Nc1cnsc1 + nitric acid, O[N+](=O)[O-]: 1.158
ethane, CC + O=CNc1cnsc1 -> CC(=O)Nc1cnsc1 + methane, C: -0.389